Computed positions (Å), relaxed molecules. Atoms in no particular order

atom x y z
H1 -0.862 2.546 -1.823
H2 -1.989 -0.202 0.657
O3 -0.577 -0.947 -1.838
S4 -1.273 0.253 -1.491
C5 -1.193 0.448 0.296
O6 0.104 -1.255 1.171
S7 1.412 1.037 0.992
H8 0.654 1.588 -1.745
H9 -1.414 1.486 0.523
C10 0.132 0.022 0.852
H11 1.117 -2.934 1.594
O12 1.741 -1.492 2.834
O13 -2.650 0.427 -1.843
C14 -0.365 1.627 -2.119
H15 2.115 -0.607 2.757
C16 1.352 -1.877 1.576
H17 2.082 -1.632 0.806
H18 -0.386 1.512 -3.201

Bonds of each atom but hydrogen, with their lengths:
O3: S4 1.430
S4: O3 1.430, C5 1.799, O13 1.432, C14 1.763
C5: H2 1.089, S4 1.799, H9 1.085, C10 1.499
O6: C10 1.317, C16 1.452
S7: C10 1.640
C10: C5 1.499, O6 1.317, S7 1.640
O12: H15 0.964, C16 1.372
O13: S4 1.432
C14: H1 1.086, S4 1.763, H8 1.086, H18 1.088
C16: O6 1.452, H11 1.083, O12 1.372, H17 1.089

Double bonds: O3=S4, S4=O13, S7=C10

SMILES: CS(=O)(=O)CC(=S)OCO

Atoms in the order of the SMILES: C14, S4, O3, O13, C5, C10, S7, O6, C16, O12


atom x y z
H1 3.387 -4.064 1.106
H2 1.365 -1.572 -0.658
H3 -0.031 -1.972 0.365
C4 1.016 -1.646 0.374
H5 -1.360 0.849 -3.082
C6 -2.373 2.736 -2.964
H7 -2.666 2.722 -4.004
H8 1.681 -1.706 3.073
H9 0.460 1.522 1.043
H10 -0.506 -0.380 -1.177
H11 -2.641 4.619 -0.167
C12 -2.354 3.800 -0.812
C13 2.322 -3.674 3.339
C14 0.339 0.610 0.477
H15 -1.375 2.736 0.762
C16 1.862 -2.608 1.146
H17 -3.302 4.628 -2.554
C18 2.804 -3.340 0.556
C19 -1.626 2.739 -0.290
H20 0.471 -2.926 2.745
H21 3.004 -3.228 -0.500
C22 -1.243 1.666 -1.102
C23 -2.730 3.805 -2.152
C24 -1.638 1.677 -2.442
N25 2.959 -4.463 3.893
C26 -0.451 0.534 -0.602
O27 1.095 -0.379 1.012
C28 1.529 -2.684 2.615

Bonds of each atom but hydrogen, with their lengths:
C4: H2 1.092, H3 1.097, C16 1.496, O27 1.421
C6: H7 1.081, C23 1.389, C24 1.391
C12: H11 1.081, C19 1.389, C23 1.392
C13: N25 1.156, C28 1.461
C14: H9 1.080, C26 1.339, O27 1.355
C16: C4 1.496, C18 1.331, C28 1.508
C18: H1 1.080, C16 1.331, H21 1.081
C19: C12 1.389, H15 1.082, C22 1.399
C22: C19 1.399, C24 1.397, C26 1.469
C23: C6 1.389, C12 1.392, H17 1.080
C24: H5 1.083, C6 1.391, C22 1.397
N25: C13 1.156
C26: H10 1.081, C14 1.339, C22 1.469
O27: C4 1.421, C14 1.355
C28: H8 1.091, C13 1.461, C16 1.508, H20 1.093

Double bonds: C14=C26, C16=C18
Triple bond: C13#N25
Aromatic bonds: C6:C23, C6:C24, C12:C19, C12:C23, C19:C22, C22:C24

C14=C26 E: O27 and C22 on opposite sides

SMILES: C=C(CC#N)CO/C=C/c1ccccc1

Atoms in the order of the SMILES: C18, C16, C28, C13, N25, C4, O27, C14, C26, C22, C19, C12, C23, C6, C24


atom x y z
C1 -1.597 -0.672 -0.856
C2 0.546 0.405 2.712
H3 1.626 3.221 -0.774
C4 -1.004 -1.704 0.100
O5 -0.050 -1.050 0.971
C6 -0.555 -0.344 1.989
C7 -0.525 0.062 -2.994
C8 1.572 2.267 1.102
C9 1.127 1.429 1.845
H10 0.564 -2.399 -1.195
C11 2.114 3.276 0.198
H12 -2.298 -1.183 -1.518
H13 0.113 0.851 3.604
H14 -0.921 -3.352 -1.256
H15 0.166 -3.505 0.131
H16 0.190 0.593 -1.099
H17 -1.800 -2.109 0.724
C18 -0.247 -2.808 -0.596
H19 1.958 4.276 0.598
H20 3.182 3.129 0.052
O21 -1.720 -0.302 2.287
H22 -2.171 0.043 -0.263
H23 0.235 0.609 -3.533
H24 1.314 -0.309 3.011
C25 -0.562 0.051 -1.662
H26 -1.262 -0.472 -3.580

Bonds of each atom but hydrogen, with their lengths:
C1: C4 1.527, H12 1.091, H22 1.092, C25 1.498
C2: C6 1.515, C9 1.462, H13 1.087, H24 1.090
C4: C1 1.527, O5 1.448, H17 1.090, C18 1.509
O5: C4 1.448, C6 1.338
C6: C2 1.515, O5 1.338, O21 1.203
C7: H23 1.080, C25 1.333, H26 1.082
C8: C9 1.205, C11 1.459
C9: C2 1.462, C8 1.205
C11: H3 1.089, C8 1.459, H19 1.088, H20 1.088
C18: C4 1.509, H10 1.088, H14 1.089, H15 1.089
O21: C6 1.203
C25: C1 1.498, C7 1.333, H16 1.085

Double bonds: C6=O21, C7=C25
Triple bond: C8#C9

C4 [C@@H]: H17, C18, O5 clockwise seen from C1

SMILES: C=CC[C@@H](C)OC(=O)CC#CC

Atoms in the order of the SMILES: C7, C25, C1, C4, C18, O5, C6, O21, C2, C9, C8, C11


atom x y z
C1 -0.872 -0.648 -0.304
F2 1.384 0.677 -1.236
C3 0.893 1.078 -0.007
H4 1.733 1.366 0.620
H5 -0.377 0.327 1.515
H6 -2.392 -0.185 -1.281
O7 -1.792 0.254 -0.665
H8 0.223 1.922 -0.166
H9 0.859 -1.850 0.505
C10 0.158 -0.075 0.647
O11 1.038 -1.080 1.057
O12 -0.855 -1.787 -0.686

Bonds of each atom but hydrogen, with their lengths:
C1: O7 1.338, C10 1.514, O12 1.201
F2: C3 1.383
C3: F2 1.383, H4 1.087, H8 1.089, C10 1.516
O7: C1 1.338, H6 0.965
C10: C1 1.514, C3 1.516, H5 1.096, O11 1.397
O11: H9 0.964, C10 1.397
O12: C1 1.201

Double bond: C1=O12

C10 [C@@H]: H5, O11, C3 clockwise seen from C1

SMILES: O=C(O)[C@@H](O)CF

Atoms in the order of the SMILES: O12, C1, O7, C10, O11, C3, F2


atom x y z
Br1 1.689 0.222 3.572
C2 -1.352 -0.334 -0.442
H3 -1.952 0.539 -0.197
C4 -1.143 -0.339 -1.939
F5 -0.487 0.752 -2.345
F6 -2.322 -0.356 -2.567
F7 -0.451 -1.400 -2.348
C8 1.934 0.826 1.745
H9 2.570 1.701 1.781
H10 2.398 0.007 1.204
S11 0.411 1.271 0.933
O12 0.633 -1.318 0.467
H13 -1.892 -1.239 -0.176
C14 -0.034 -0.331 0.312

Bonds of each atom but hydrogen, with their lengths:
Br1: C8 1.940
C2: H3 1.087, C4 1.512, H13 1.087, C14 1.518
C4: C2 1.512, F5 1.336, F6 1.336, F7 1.331
F5: C4 1.336
F6: C4 1.336
F7: C4 1.331
C8: Br1 1.940, H9 1.082, H10 1.086, S11 1.782
S11: C8 1.782, C14 1.775
O12: C14 1.201
C14: C2 1.518, S11 1.775, O12 1.201

Double bond: O12=C14

SMILES: O=C(CC(F)(F)F)SCBr

Atoms in the order of the SMILES: O12, C14, C2, C4, F7, F5, F6, S11, C8, Br1


atom x y z
H1 -0.910 1.518 -1.625
H2 1.164 1.256 1.912
H3 0.218 -1.415 -1.178
H4 2.151 1.492 0.462
H5 0.791 2.208 -1.404
C6 -0.401 -2.005 -0.498
C7 -0.988 -0.005 0.576
H8 -1.276 0.289 1.584
H9 -1.859 0.074 -0.075
H10 1.770 -0.138 1.040
H11 0.029 -2.980 -0.291
C12 0.001 1.564 -1.046
O13 -0.600 -1.379 0.704
C14 0.136 0.856 0.079
F15 -1.607 -2.206 -1.151
C16 1.380 0.872 0.913

Bonds of each atom but hydrogen, with their lengths:
C6: H3 1.093, H11 1.086, O13 1.370, F15 1.386
C7: H8 1.089, H9 1.090, O13 1.433, C14 1.501
C12: H1 1.080, H5 1.080, C14 1.336
O13: C6 1.370, C7 1.433
C14: C7 1.501, C12 1.336, C16 1.498
F15: C6 1.386
C16: H2 1.092, H4 1.087, H10 1.090, C14 1.498

Double bond: C12=C14

SMILES: C=C(C)COCF

Atoms in the order of the SMILES: C12, C14, C16, C7, O13, C6, F15


atom x y z
H1 -1.691 0.649 -0.514
C2 2.205 0.608 -0.277
C3 0.284 -0.872 0.299
C4 0.092 1.678 0.168
H5 0.317 2.500 0.852
N6 -2.366 1.172 2.520
C7 0.243 -1.431 -0.976
C8 0.666 2.108 -1.174
H9 -0.478 -3.076 -2.151
O10 0.158 2.841 -1.982
H11 -1.535 -3.290 1.808
N12 1.913 1.524 -1.280
H13 2.555 1.734 -2.028
H14 -0.373 -1.171 2.331
C15 0.948 0.456 0.576
O16 3.249 0.028 -0.156
C17 -1.421 1.506 0.103
C18 -0.365 -1.557 1.321
N19 -1.071 -3.285 -0.194
C20 -0.439 -2.626 -1.168
H21 1.232 0.496 1.625
H22 0.738 -0.962 -1.816
C23 -1.021 -2.747 1.025
H24 -1.858 2.394 -0.351
C25 -1.978 1.318 1.442

Bonds of each atom but hydrogen, with their lengths:
C2: N12 1.389, C15 1.527, O16 1.200
C3: C7 1.393, C15 1.510, C18 1.391
C4: H5 1.093, C8 1.522, C15 1.547, C17 1.524
N6: C25 1.155
C7: C3 1.393, C20 1.389, H22 1.082
C8: C4 1.522, O10 1.203, N12 1.381
O10: C8 1.203
N12: C2 1.389, C8 1.381, H13 1.008
C15: C2 1.527, C3 1.510, C4 1.547, H21 1.088
O16: C2 1.200
C17: H1 1.090, C4 1.524, H24 1.089, C25 1.462
C18: C3 1.391, H14 1.081, C23 1.391
N19: C20 1.335, C23 1.333
C20: C7 1.389, H9 1.082, N19 1.335
C23: H11 1.083, C18 1.391, N19 1.333
C25: N6 1.155, C17 1.462

Double bonds: C2=O16, C8=O10
Triple bond: N6#C25
Aromatic bonds: C3:C7, C3:C18, C7:C20, C18:C23, N19:C20, N19:C23

SMILES: N#CC[C@@H]1C(=O)NC(=O)[C@@H]1c1ccncc1

Atoms in the order of the SMILES: N6, C25, C17, C4, C8, O10, N12, C2, O16, C15, C3, C18, C23, N19, C20, C7


atom x y z
C1 -0.836 -2.922 1.955
H2 -1.833 2.284 -2.105
C3 -1.101 1.777 -2.733
H4 -0.339 2.473 -3.076
C5 1.177 0.553 0.460
C6 0.957 2.671 -0.851
C7 -0.060 -3.024 0.810
H8 2.022 0.268 -0.167
H9 1.931 2.492 -1.337
H10 1.201 -1.965 -0.563
H11 -0.378 0.340 2.677
O12 0.878 0.025 -2.541
C13 0.603 -1.897 0.337
S14 -0.339 0.443 -1.801
C15 -0.957 -1.717 2.634
C16 0.495 -0.675 0.998
H17 -1.592 1.310 -3.583
H18 -1.560 -1.660 3.528
Cl19 -1.664 -4.320 2.553
C20 0.241 1.441 -0.371
H21 0.023 -3.971 0.297
H22 1.565 1.156 1.285
C23 -0.291 -0.600 2.148
H24 -0.653 1.729 0.183
O25 0.510 3.788 -0.736

Bonds of each atom but hydrogen, with their lengths:
C1: C7 1.387, C15 1.388, Cl19 1.731
C3: H2 1.090, H4 1.088, S14 1.797, H17 1.087
C5: H8 1.090, C16 1.504, C20 1.535, H22 1.093
C6: H9 1.103, C20 1.502, O25 1.209
C7: C1 1.387, C13 1.390, H21 1.080
O12: S14 1.484
C13: C7 1.390, H10 1.083, C16 1.394
S14: C3 1.797, O12 1.484, C20 1.838
C15: C1 1.388, H18 1.080, C23 1.388
C16: C5 1.504, C13 1.394, C23 1.395
Cl19: C1 1.731
C20: C5 1.535, C6 1.502, S14 1.838, H24 1.090
C23: H11 1.082, C15 1.388, C16 1.395
O25: C6 1.209

Double bonds: C6=O25, O12=S14
Aromatic bonds: C1:C7, C1:C15, C7:C13, C13:C16, C15:C23, C16:C23

C20 [C@H]: H24, C6, C5 anticlockwise seen from S14

SMILES: C[S@@](=O)[C@H](C=O)Cc1ccc(Cl)cc1

Atoms in the order of the SMILES: C3, S14, O12, C20, C6, O25, C5, C16, C13, C7, C1, Cl19, C15, C23